Bond lengths and angles of CN[C@H]1CC[C@H]2CCCC[C@@H]2C1, calculated (gas phase, atoms numbered as in the SMILES, hydrogens last)

{"bond": "C1-N2", "length_angstrom": 1.454}
{"bond": "N2-C3", "length_angstrom": 1.461}
{"bond": "C3-C4", "length_angstrom": 1.529}
{"bond": "C4-C5", "length_angstrom": 1.524}
{"bond": "C5-C6", "length_angstrom": 1.524}
{"bond": "C6-C7", "length_angstrom": 1.524}
{"bond": "C7-C8", "length_angstrom": 1.525}
{"bond": "C8-C9", "length_angstrom": 1.525}
{"bond": "C9-C10", "length_angstrom": 1.525}
{"bond": "C10-C11", "length_angstrom": 1.525}
{"bond": "C11-C12", "length_angstrom": 1.525}
{"bond": "C12-C3", "length_angstrom": 1.526}
{"bond": "C11-C6", "length_angstrom": 1.531}

{"angle": "C1-N2-C3", "value_degrees": 113.5}
{"angle": "N2-C3-C4", "value_degrees": 110.8}
{"angle": "N2-C3-C12", "value_degrees": 109.4}
{"angle": "C4-C3-C12", "value_degrees": 109.6}
{"angle": "C3-C4-C5", "value_degrees": 111.7}
{"angle": "C4-C5-C6", "value_degrees": 111.4}
{"angle": "C5-C6-C7", "value_degrees": 112.1}
{"angle": "C5-C6-C11", "value_degrees": 110.7}
{"angle": "C7-C6-C11", "value_degrees": 110.5}
{"angle": "C6-C7-C8", "value_degrees": 111.7}
{"angle": "C7-C8-C9", "value_degrees": 111.0}
{"angle": "C8-C9-C10", "value_degrees": 111.0}
{"angle": "C9-C10-C11", "value_degrees": 111.6}
{"angle": "C10-C11-C12", "value_degrees": 111.6}